# Calculated geometry (gas phase, Å, at the energy minimum)

## CSC[P@@](C)c1ncc(S(N)(=O)=O)cc1C(C)=O, C10H15N2O3PS2

33
CSC[P@@](C)c1ncc(S(N)(=O)=O)cc1C(C)=O C10H15N2O3PS2
C -1.6424 -1.3055 -1.6273
S -4.0955 -0.4965 -0.7181
H 3.1878 1.1056 0.1345
H 1.9513 -2.5882 -0.7390
C 2.3683 -2.1059 -1.6215
O -4.6237 0.8203 -0.5624
H -1.1168 3.4555 0.4439
H -4.7776 -0.6752 1.3846
H 3.3945 0.9593 2.7731
C -0.3135 0.8614 -0.6232
C -1.6851 0.7627 -0.4319
C 3.0926 -0.0860 2.7893
N -0.3199 -1.2480 -1.7736
H 0.4842 3.7316 1.1487
O -4.5623 -1.3992 -1.7185
H -2.1513 -2.1467 -2.0784
C -0.2302 2.9701 0.8533
S 1.9108 -0.4238 1.4718
N -4.2416 -1.2365 0.7395
H 2.5957 -0.2999 3.7327
H 3.8480 -0.5396 0.0699
H 3.9677 -0.7254 2.6942
P 2.1675 -0.2810 -1.5933
C 0.3546 -0.2042 -1.2685
C 0.4116 2.0880 -0.1842
H -4.5834 -2.1820 0.6507
C -2.3580 -0.3412 -0.9323
H -2.2403 1.5401 0.0734
O 1.4838 2.3725 -0.6799
H 1.8898 -2.5096 -2.5086
H -0.5349 2.3830 1.7184
H 3.4385 -2.3078 -1.6781
C 2.9297 0.0519 0.0610

Rotational constants (GHz): 0.540, 0.190, 0.175

## CSC[P@@]([C@@H]1NCCS1)[C@](O)(Oc1ccccc1)S(N)(=O)=O, C12H19N2O4PS3

41
CSC[P@@]([C@@H]1NCCS1)[C@](O)(Oc1ccccc1)S(N)(=O)=O C12H19N2O4PS3
H 5.2626 -1.8195 -0.2065
C -0.5906 1.7865 -3.0666
H -5.4588 -0.0746 2.2423
C -2.6225 -0.4346 0.4138
C -4.4276 0.0489 1.9448
H 1.6713 0.3734 -2.7161
O 0.2274 -0.7740 3.4032
C -3.9470 -0.5942 0.8095
O -0.0429 -1.7072 0.6913
C 0.4780 -0.4450 0.8284
H -2.2276 -0.9171 -0.4692
C -1.7841 0.3641 1.1824
S -0.4065 -0.8246 -2.5463
S 3.7268 -1.6567 -2.0524
H -0.2555 1.7784 -1.0659
S 1.2595 -0.3861 2.4915
N 1.6294 1.1688 2.7910
H -4.6042 -1.2195 0.2219
C -2.2489 1.0088 2.3204
C 0.8904 0.3833 -1.9511
H -0.5195 -1.9334 1.5042
H -1.5782 1.6190 2.9077
H -3.9440 1.3552 3.5802
H 0.0230 1.8314 -3.9669
C 2.3990 -1.7186 -0.8305
C 5.0627 -1.0875 -0.9859
N 0.2934 1.6948 -1.9143
H -1.1855 2.6960 -3.0056
H 4.8181 -0.1269 -0.5382
C -1.4744 0.5325 -3.1096
H -2.3243 0.6312 -2.4342
H 2.7485 -2.2036 0.0803
O -0.4757 0.6119 0.7679
P 1.8309 -0.0176 -0.4158
O 2.4939 -1.0975 2.4066
H 1.5895 -2.3143 -1.2504
H -1.8357 0.3191 -4.1130
C -3.5776 0.8532 2.6963
H 5.9437 -0.9777 -1.6131
H 0.8187 1.7715 2.7878
H 2.3643 1.5022 2.1802

Rotational constants (GHz): 0.292, 0.188, 0.134

## CSC[P@@](CC(C)=O)[C@@H]1NC[C@@H](CO)[C@]2(CO)CCNC[C@H]12, C15H29N2O3PS

51
CSC[P@@](CC(C)=O)[C@@H]1NC[C@@H](CO)[C@]2(CO)CCNC[C@H]12 C15H29N2O3PS
C 1.2584 0.3852 2.9503
H -1.0224 1.2426 -0.5777
H -2.8655 -1.7906 0.1124
C 1.8859 1.7345 2.7348
H -3.6903 -1.2020 2.8215
H 0.1067 -2.0639 3.0586
H -3.8117 0.0552 4.0672
C -0.7297 -1.4657 2.6910
H 1.5590 3.8431 2.8215
C 0.9570 -0.8498 0.4173
H 2.6821 0.1785 0.8601
C -0.9952 -2.1083 -0.6296
C -0.0157 -0.1422 -1.8997
H -2.8403 -0.6990 -2.0528
H -0.7822 -2.8609 0.1331
O 2.9908 1.8523 2.2413
H 1.3263 -1.7634 0.8980
H 0.9658 1.7489 -0.0756
H 1.3274 0.6012 -4.4586
C 1.7228 1.1767 -0.6319
H 0.0668 2.8585 2.7410
C -0.2976 -0.7859 -3.2611
H -1.1725 -1.4324 -3.2124
H -1.2836 -2.6569 -1.5361
O 2.2635 0.5487 -4.2370
C 0.2662 -1.2908 -0.8928
O -0.5324 0.2494 -4.2222
H -2.9070 0.3789 2.5705
N 2.1128 -0.0473 0.0549
C -3.1680 -0.3790 3.3061
C 1.0740 2.9305 3.1530
H -1.3528 -2.0895 2.0561
H 2.4691 -0.8242 -2.6983
H -0.8750 -0.1547 -5.0215
H 0.5567 -1.3945 -3.5687
H 0.8682 1.7272 -2.5106
C -2.4462 -0.2362 -1.1365
H -3.2479 0.3689 -0.7127
C -1.2566 0.6548 -1.4636
C 1.2066 0.8118 -2.0163
H 3.2973 0.7047 -2.5093
H 0.7498 0.3815 3.9184
H 0.9775 2.9380 4.2395
H 2.6000 1.8156 -0.7193
H 0.9973 -1.9570 -1.3635
C 2.3665 0.2542 -2.8522
P -0.1194 0.0057 1.7399
H 2.0305 -0.3870 2.9396
N -2.0585 -1.2373 -0.1451
S -1.6881 -0.9754 4.1411
H -1.5265 1.3470 -2.2620

Rotational constants (GHz): 0.356, 0.186, 0.140

## CSCS(=O)(=O)[C@@H]1[C@H](C)C[C@H](C)C[C@@H]1C, C11H22O2S2

37
CSCS(=O)(=O)[C@@H]1[C@H](C)C[C@H](C)C[C@@H]1C C11H22O2S2
H -0.4381 -4.1232 -1.3977
H -1.2724 -3.5022 0.0270
C -0.0555 -1.4040 -1.3101
C 0.5698 -2.4725 -0.4163
S -2.0341 3.6544 1.1101
C 0.0623 0.9356 -2.2412
H -1.0896 -1.2397 -1.0041
H 0.0863 0.5351 -3.2544
C 1.6367 -0.6537 0.9634
H 1.3175 -2.6826 1.5943
C -3.1583 3.2848 -0.2508
C 0.8027 -1.9308 0.9914
H 2.8965 -0.9857 2.6628
O -1.7642 0.4852 0.3445
H 0.2967 3.2364 1.0555
H 1.5516 -2.7305 -0.8316
H -0.1568 -1.7365 1.4820
H 0.1659 -4.5069 0.2165
C 0.9113 0.4413 0.1569
H -0.0784 -1.7636 -2.3423
H -4.0829 3.8112 -0.0263
H 1.7109 -0.2577 -1.6407
H 1.5504 1.3310 0.1301
H 2.6540 0.7221 2.3022
C 2.1606 -0.2505 2.3368
H 1.3687 -0.1982 3.0759
H 0.6087 1.8805 -2.2500
H -2.7553 3.6611 -1.1889
H -0.4409 2.9189 -0.5392
H -3.3471 2.2181 -0.3116
C 0.6917 -0.0688 -1.2834
S -0.5985 1.0638 0.9567
O -0.4556 0.9795 2.3804
C -0.5616 2.8125 0.5369
C -0.2907 -3.7266 -0.3928
H -0.9792 1.1282 -1.9864
H 2.5170 -0.8661 0.3441

Rotational constants (GHz): 0.821, 0.327, 0.287

## CSCS(=O)(=O)[C@H]1[C@@H](C)C[C@@H](C)C[C@@H]1C, C11H22O2S2

37
CSCS(=O)(=O)[C@H]1[C@@H](C)C[C@@H](C)C[C@@H]1C C11H22O2S2
H 0.4043 -2.6778 2.1858
C 0.2265 -2.3033 1.1782
C -1.9713 1.6462 0.8562
S 0.5019 -0.5282 -1.5398
H 1.4462 -0.4912 2.7653
H -2.8431 -1.4947 -4.5020
C -0.7245 1.3411 0.0288
H 1.1077 -2.5395 0.5819
C -1.8154 -1.4284 -4.1534
H -0.8440 -0.6354 1.9257
H 3.0559 1.9916 1.6961
H 0.3384 3.0888 0.6888
H -1.4728 -0.6394 -0.3671
C 1.2032 -0.0647 1.7883
H -0.6351 -2.8382 0.7743
H 2.0601 -0.2444 1.1358
H -2.8547 1.1963 0.4024
H 0.1944 -2.8725 -1.3876
H 2.0852 3.2020 2.5375
C 2.2455 2.1306 2.4136
C -0.0421 -2.1297 -2.1437
H -0.9000 1.7242 -0.9760
H -1.8981 1.2829 1.8800
C 0.5292 2.0176 0.5860
O 0.1570 0.4251 -2.5613
H -2.1277 2.7240 0.9001
C -0.0151 -0.7991 1.2291
S -1.7768 -2.2730 -2.5606
C -0.5188 -0.1812 -0.0877
H 0.5944 -2.2941 -3.0148
H -1.5218 -0.3899 -4.0446
O 1.8845 -0.6874 -1.1763
H 1.3466 1.9100 -0.1338
C 0.9825 1.4387 1.9232
H 2.5709 1.7234 3.3712
H -1.1650 -1.9364 -4.8618
H 0.1917 1.6059 2.6624

Rotational constants (GHz): 0.863, 0.316, 0.305

## CSCS(=O)(=O)[C@@H]1[C@@H](CN)[C@@H](NC(=O)c2nnsn2)[C@H]1SC, C10H17N5O3S4

39
CSCS(=O)(=O)[C@@H]1[C@@H](CN)[C@@H](NC(=O)c2nnsn2)[C@H]1SC C10H17N5O3S4
H -4.6255 2.9362 -0.6237
H -0.8966 -0.8461 3.9117
N 2.5008 -4.9293 -1.4623
N 2.1557 -3.7723 -0.9960
C -4.5163 3.2878 -1.6438
H -0.2150 0.8775 2.1106
O 2.1063 -2.3745 2.3171
H 2.0061 0.1046 1.5459
C 1.2121 -0.1680 0.8547
H -5.2015 4.1118 -1.8277
C -0.6001 0.6463 -0.0137
O -2.8766 1.7154 0.6150
S -2.8630 3.9540 -1.9226
H -4.7269 2.4871 -2.3494
H -0.8944 2.6439 -2.1313
S 2.9678 -5.8866 -0.1957
N -0.7379 -1.5679 3.2220
N 1.4708 -1.4806 0.3258
H 0.2394 -1.8300 3.2683
C -0.2408 0.0683 1.3782
O -0.8468 3.1489 0.6281
C 2.2881 -3.7197 0.3645
H 3.2962 1.9662 -1.4747
H 1.1967 1.8478 0.0254
H -2.1212 -0.7670 1.8925
C 1.9499 -2.4643 1.1146
S 1.4284 0.5310 -1.9652
H 3.6440 0.7847 -2.7517
H 1.4543 -1.6196 -0.6772
H 3.6444 0.2672 -1.0565
H -2.3470 1.6077 -2.1575
H -1.0735 -0.0950 -0.6607
S -1.6190 2.0962 0.0352
C 0.8989 0.8463 -0.2842
C -1.0782 -1.0877 1.8946
N 2.7266 -4.8040 0.9712
C -1.8782 2.4758 -1.6934
C 3.1767 0.9299 -1.7813
H -1.0049 -1.9223 1.1931

Rotational constants (GHz): 0.413, 0.095, 0.088